Calculated reaction thermochemistry (gas phase, 298.15 K, from a machine-learned potential, ±3 kJ/mol)

reaction: reaction enthalpy (kJ/mol), ΔG (kJ/mol)
NCC1CC([N+](=O)[O-])CO1 + 3 [H][H] = NCC1CC(N)CO1 + 2 O: -430.8, -417.3
NCC1CC([N+](=O)[O-])CO1 + C = CC1CC([N+](=O)[O-])CO1 + CN: 22.5, 12.7
NCC1COC(Br)C1 + ClCl = NCC1COC(Br)C1Cl + Cl: -120.5, -118.3
NCC1COC(Br)C1 = NCC1C=COC1 + Br: 74.7, 30.0